# Bond lengths and angles (computed, gas phase, atoms numbered as in the SMILES, hydrogens last)

## C/N=C(/Cc1ccncc1)c1ccco1

| bond | length (Å) |
| --- | --- |
| C1-N2 | 1.450 |
| N2=C3 | 1.278 |
| C3-C4 | 1.513 |
| C4-C5 | 1.508 |
| C5:C6 | 1.390 |
| C6:C7 | 1.391 |
| C7:N8 | 1.334 |
| N8:C9 | 1.337 |
| C9:C10 | 1.388 |
| C3-C11 | 1.466 |
| C11:C12 | 1.367 |
| C12:C13 | 1.426 |
| C13:C14 | 1.356 |
| C14:O15 | 1.352 |
| C10:C5 | 1.393 |
| O15:C11 | 1.371 |

| angle | value (degrees) |
| --- | --- |
| C1-N2-C3 | 120.4 |
| N2-C3-C4 | 117.4 |
| N2-C3-C11 | 126.8 |
| C4-C3-C11 | 115.7 |
| C3-C4-C5 | 110.4 |
| C4-C5-C6 | 122.4 |
| C4-C5-C10 | 120.3 |
| C6-C5-C10 | 117.3 |
| C5-C6-C7 | 119.2 |
| C6-C7-N8 | 123.9 |
| C7-N8-C9 | 116.5 |
| N8-C9-C10 | 123.9 |
| C9-C10-C5 | 119.2 |
| C3-C11-C12 | 135.7 |

## C=C(C)C/C(=N/Cc1ccc([N+](=O)[O-])cc1)OC

| bond | length (Å) |
| --- | --- |
| C1=C2 | 1.334 |
| C2-C3 | 1.499 |
| C2-C4 | 1.512 |
| C4-C5 | 1.498 |
| C5=N6 | 1.269 |
| N6-C7 | 1.463 |
| C7-C8 | 1.507 |
| C8:C9 | 1.397 |
| C9:C10 | 1.386 |
| C10:C11 | 1.388 |
| C11-N12 | 1.467 |
| N12=O13 | 1.223 |
| N12-O14 | 1.223 |
| C11:C15 | 1.385 |
| C15:C16 | 1.389 |
| C5-O17 | 1.360 |
| O17-C18 | 1.424 |
| C16:C8 | 1.394 |

| angle | value (degrees) |
| --- | --- |
| C1-C2-C3 | 122.6 |
| C1-C2-C4 | 122.9 |
| C3-C2-C4 | 114.5 |
| C2-C4-C5 | 113.8 |
| C4-C5-N6 | 120.0 |
| C4-C5-O17 | 119.2 |
| N6-C5-O17 | 120.7 |
| C5-N6-C7 | 117.2 |
| N6-C7-C8 | 109.4 |
| C7-C8-C9 | 119.6 |
| C7-C8-C16 | 121.2 |
| C9-C8-C16 | 119.2 |
| C8-C9-C10 | 120.9 |
| C9-C10-C11 | 118.4 |

## c1n[nH]nc1O[C@H]1CCN[C@@H]2NCC[C@H]21

| bond | length (Å) |
| --- | --- |
| C1:N2 | 1.330 |
| N2:N3 | 1.318 |
| N3:N4 | 1.334 |
| N4:C5 | 1.328 |
| C5-O6 | 1.337 |
| O6-C7 | 1.442 |
| C7-C8 | 1.529 |
| C8-C9 | 1.526 |
| C9-N10 | 1.468 |
| N10-C11 | 1.443 |
| C11-N12 | 1.453 |
| N12-C13 | 1.481 |
| C13-C14 | 1.560 |
| C14-C15 | 1.525 |
| C5:C1 | 1.405 |
| C15-C7 | 1.511 |
| C15-C11 | 1.523 |

| angle | value (degrees) |
| --- | --- |
| N2-C1-C5 | 108.0 |
| C1-N2-N3 | 103.6 |
| N2-N3-N4 | 116.6 |
| N3-N4-C5 | 102.4 |
| N4-C5-O6 | 125.0 |
| N4-C5-C1 | 109.4 |
| O6-C5-C1 | 125.6 |
| C5-O6-C7 | 116.2 |
| O6-C7-C8 | 110.8 |
| O6-C7-C15 | 107.1 |
| C8-C7-C15 | 107.9 |
| C7-C8-C9 | 112.3 |
| C8-C9-N10 | 110.9 |
| C9-N10-C11 | 108.8 |

## c1n[nH]nc1O[C@H]1CCN[C@@H]2NCC[C@@H]21

| bond | length (Å) |
| --- | --- |
| C1:N2 | 1.331 |
| N2:N3 | 1.317 |
| N3:N4 | 1.334 |
| N4:C5 | 1.328 |
| C5-O6 | 1.337 |
| O6-C7 | 1.447 |
| C7-C8 | 1.517 |
| C8-C9 | 1.518 |
| C9-N10 | 1.461 |
| N10-C11 | 1.467 |
| C11-N12 | 1.445 |
| N12-C13 | 1.472 |
| C13-C14 | 1.541 |
| C14-C15 | 1.539 |
| C5:C1 | 1.406 |
| C15-C7 | 1.520 |
| C15-C11 | 1.527 |

| angle | value (degrees) |
| --- | --- |
| N2-C1-C5 | 108.0 |
| C1-N2-N3 | 103.6 |
| N2-N3-N4 | 116.6 |
| N3-N4-C5 | 102.4 |
| N4-C5-O6 | 124.9 |
| N4-C5-C1 | 109.4 |
| O6-C5-C1 | 125.7 |
| C5-O6-C7 | 116.1 |
| O6-C7-C8 | 105.4 |
| O6-C7-C15 | 109.4 |
| C8-C7-C15 | 112.9 |
| C7-C8-C9 | 110.8 |
| C8-C9-N10 | 108.2 |
| C9-N10-C11 | 112.2 |